## Electron affinities of radicals (computed, isolated molecules, 298.15 K, machine-learned potential, ±0.02 eV)

radical: anion; electron affinity (eV)
- [CH2]S(=O)(=O)c1ncccc1SC: [CH2-]S(=O)(=O)c1ncccc1SC; 2.412
- CSc1ncccc1[O]: CSc1ncccc1[O-]; 2.506